**Computed bond dissociation enthalpies (gas phase, 298.15 K, machine-learned potential, ±0.03 eV)**

CC(C)C1CCCCC1C(C)c1cn[nH]n1:

{"bond": "C-C", "radicals_formed": "CC(C)C1[CH]CCCC1 + C[CH]c1cn[nH]n1", "bond_dissociation_enthalpy_ev": 3.298}
{"bond": "C-C", "radicals_formed": "CC(C)C1CCCCC1[CH]c1cn[nH]n1 + methyl radical, [CH3]", "bond_dissociation_enthalpy_ev": 3.391}
{"bond": "C-C", "radicals_formed": "isopropyl radical, C[CH]C + CC(c1cn[nH]n1)C1[CH]CCCC1", "bond_dissociation_enthalpy_ev": 3.664}
{"bond": "C-C", "radicals_formed": "methyl radical, [CH3] + C[CH]C1CCCCC1C(C)c1cn[nH]n1", "bond_dissociation_enthalpy_ev": 3.720}
{"bond": "C-H", "radicals_formed": "C[C](c1cn[nH]n1)C1CCCCC1C(C)C + hydrogen atom, [H]", "bond_dissociation_enthalpy_ev": 3.729}
{"bond": "C-H", "radicals_formed": "C[C](C)C1CCCCC1C(C)c1cn[nH]n1 + hydrogen atom, [H]", "bond_dissociation_enthalpy_ev": 4.125}
{"bond": "C-H", "radicals_formed": "CC(C)[C]1CCCCC1C(C)c1cn[nH]n1 + hydrogen atom, [H]", "bond_dissociation_enthalpy_ev": 4.191}
{"bond": "C-H", "radicals_formed": "CC([C]1CCCCC1C(C)C)c1cn[nH]n1 + hydrogen atom, [H]", "bond_dissociation_enthalpy_ev": 4.221}
{"bond": "C-H", "radicals_formed": "CC(C)C1CCC[CH]C1C(C)c1cn[nH]n1 + hydrogen atom, [H]", "bond_dissociation_enthalpy_ev": 4.289}
{"bond": "C-H", "radicals_formed": "CC(C)C1C[CH]CCC1C(C)c1cn[nH]n1 + hydrogen atom, [H]", "bond_dissociation_enthalpy_ev": 4.309}
{"bond": "C-H", "radicals_formed": "CC(C)C1CC[CH]CC1C(C)c1cn[nH]n1 + hydrogen atom, [H]", "bond_dissociation_enthalpy_ev": 4.317}
{"bond": "C-H", "radicals_formed": "CC(C)C1[CH]CCCC1C(C)c1cn[nH]n1 + hydrogen atom, [H]", "bond_dissociation_enthalpy_ev": 4.375}
{"bond": "C-H", "radicals_formed": "[CH2]C(C)C1CCCCC1C(C)c1cn[nH]n1 + hydrogen atom, [H]", "bond_dissociation_enthalpy_ev": 4.389}
{"bond": "C-H", "radicals_formed": "[CH2]C(c1cn[nH]n1)C1CCCCC1C(C)C + hydrogen atom, [H]", "bond_dissociation_enthalpy_ev": 4.439}
{"bond": "N-H", "radicals_formed": "CC(C)C1CCCCC1C(C)C1=N[N]N=C1 + hydrogen atom, [H]", "bond_dissociation_enthalpy_ev": 4.672}
{"bond": "C-C", "radicals_formed": "C[CH]C1CCCCC1C(C)C + [c]1cn[nH]n1", "bond_dissociation_enthalpy_ev": 4.721}
{"bond": "C-H", "radicals_formed": "CC(C)C1CCCCC1C(C)c1[c]n[nH]n1 + hydrogen atom, [H]", "bond_dissociation_enthalpy_ev": 5.181}

CC(C)C1CCCCS1:

{"bond": "C-C", "radicals_formed": "isopropyl radical, C[CH]C + [CH]1CCCCS1", "bond_dissociation_enthalpy_ev": 3.488}
{"bond": "C-C", "radicals_formed": "methyl radical, [CH3] + C[CH]C1CCCCS1", "bond_dissociation_enthalpy_ev": 3.747}
{"bond": "C-H", "radicals_formed": "CC(C)[C]1CCCCS1 + hydrogen atom, [H]", "bond_dissociation_enthalpy_ev": 3.992}
{"bond": "C-H", "radicals_formed": "CC(C)C1CCC[CH]S1 + hydrogen atom, [H]", "bond_dissociation_enthalpy_ev": 4.044}
{"bond": "C-H", "radicals_formed": "C[C](C)C1CCCCS1 + hydrogen atom, [H]", "bond_dissociation_enthalpy_ev": 4.135}
{"bond": "C-H", "radicals_formed": "CC(C)C1[CH]CCCS1 + hydrogen atom, [H]", "bond_dissociation_enthalpy_ev": 4.213}
{"bond": "C-H", "radicals_formed": "CC(C)C1CC[CH]CS1 + hydrogen atom, [H]", "bond_dissociation_enthalpy_ev": 4.270}
{"bond": "C-H", "radicals_formed": "CC(C)C1C[CH]CCS1 + hydrogen atom, [H]", "bond_dissociation_enthalpy_ev": 4.297}
{"bond": "C-H", "radicals_formed": "[CH2]C(C)C1CCCCS1 + hydrogen atom, [H]", "bond_dissociation_enthalpy_ev": 4.407}

CC(C)C1CCCCSC1(Oc1nnns1)C(F)F:

{"bond": "C-O", "radicals_formed": "CC(C)C1CCCCS[C]1C(F)F + [O]c1nnns1", "bond_dissociation_enthalpy_ev": 2.449}
{"bond": "C-C", "radicals_formed": "isopropyl radical, C[CH]C + FC(F)C1(Oc2nnns2)[CH]CCCCS1", "bond_dissociation_enthalpy_ev": 3.429}
{"bond": "C-C", "radicals_formed": "CC(C)C1CCCCS[C]1Oc1nnns1 + F[CH]F", "bond_dissociation_enthalpy_ev": 3.467}
{"bond": "C-C", "radicals_formed": "methyl radical, [CH3] + C[CH]C1CCCCSC1(Oc1nnns1)C(F)F", "bond_dissociation_enthalpy_ev": 3.726}
{"bond": "C-H", "radicals_formed": "CC(C)[C]1CCCCSC1(Oc1nnns1)C(F)F + hydrogen atom, [H]", "bond_dissociation_enthalpy_ev": 3.962}
{"bond": "C-H", "radicals_formed": "C[C](C)C1CCCCSC1(Oc1nnns1)C(F)F + hydrogen atom, [H]", "bond_dissociation_enthalpy_ev": 4.064}
{"bond": "C-H", "radicals_formed": "CC(C)C1CCC[CH]SC1(Oc1nnns1)C(F)F + hydrogen atom, [H]", "bond_dissociation_enthalpy_ev": 4.132}
{"bond": "C-H", "radicals_formed": "CC(C)C1[CH]CCCSC1(Oc1nnns1)C(F)F + hydrogen atom, [H]", "bond_dissociation_enthalpy_ev": 4.147}
{"bond": "C-H", "radicals_formed": "CC(C)C1CC[CH]CSC1(Oc1nnns1)C(F)F + hydrogen atom, [H]", "bond_dissociation_enthalpy_ev": 4.263}
{"bond": "C-O", "radicals_formed": "CC(C)C1CCCCSC1([O])C(F)F + [c]1nnns1", "bond_dissociation_enthalpy_ev": 4.282}
{"bond": "C-H", "radicals_formed": "CC(C)C1C[CH]CCSC1(Oc1nnns1)C(F)F + hydrogen atom, [H]", "bond_dissociation_enthalpy_ev": 4.293}
{"bond": "C-H", "radicals_formed": "CC(C)C1CCCCSC1(Oc1nnns1)[C](F)F + hydrogen atom, [H]", "bond_dissociation_enthalpy_ev": 4.356}
{"bond": "C-H", "radicals_formed": "[CH2]C(C)C1CCCCSC1(Oc1nnns1)C(F)F + hydrogen atom, [H]", "bond_dissociation_enthalpy_ev": 4.392}
{"bond": "C-F", "radicals_formed": "CC(C)C1CCCCSC1([CH]F)Oc1nnns1 + fluorine atom, [F]", "bond_dissociation_enthalpy_ev": 5.076}

CC(C)C1CCCOC1[Si](C)(C)C:

{"bond": "C-Si", "radicals_formed": "CC(C)C1[CH]OCCC1 + C[Si](C)C", "bond_dissociation_enthalpy_ev": 3.563}
{"bond": "C-C", "radicals_formed": "isopropyl radical, C[CH]C + C[Si](C)(C)C1[CH]CCCO1", "bond_dissociation_enthalpy_ev": 3.658}
{"bond": "C-C", "radicals_formed": "methyl radical, [CH3] + C[CH]C1CCCOC1[Si](C)(C)C", "bond_dissociation_enthalpy_ev": 3.717}
{"bond": "C-H", "radicals_formed": "CC(C)C1CCCO[C]1[Si](C)(C)C + hydrogen atom, [H]", "bond_dissociation_enthalpy_ev": 3.936}
{"bond": "C-Si", "radicals_formed": "CC(C)C1CCCOC1[Si](C)C + methyl radical, [CH3]", "bond_dissociation_enthalpy_ev": 3.979}
{"bond": "C-H", "radicals_formed": "C[C](C)C1CCCOC1[Si](C)(C)C + hydrogen atom, [H]", "bond_dissociation_enthalpy_ev": 4.096}
{"bond": "C-H", "radicals_formed": "CC(C)C1CC[CH]OC1[Si](C)(C)C + hydrogen atom, [H]", "bond_dissociation_enthalpy_ev": 4.164}
{"bond": "C-H", "radicals_formed": "CC(C)[C]1CCCOC1[Si](C)(C)C + hydrogen atom, [H]", "bond_dissociation_enthalpy_ev": 4.214}
{"bond": "C-H", "radicals_formed": "CC(C)C1[CH]CCOC1[Si](C)(C)C + hydrogen atom, [H]", "bond_dissociation_enthalpy_ev": 4.272}
{"bond": "C-H", "radicals_formed": "CC(C)C1C[CH]COC1[Si](C)(C)C + hydrogen atom, [H]", "bond_dissociation_enthalpy_ev": 4.354}
{"bond": "C-H", "radicals_formed": "[CH2]C(C)C1CCCOC1[Si](C)(C)C + hydrogen atom, [H]", "bond_dissociation_enthalpy_ev": 4.386}
{"bond": "C-H", "radicals_formed": "[CH2][Si](C)(C)C1OCCCC1C(C)C + hydrogen atom, [H]", "bond_dissociation_enthalpy_ev": 4.388}

CC(C)C1CCCSC1:

{"bond": "C-C", "radicals_formed": "isopropyl radical, C[CH]C + [CH]1CCCSC1", "bond_dissociation_enthalpy_ev": 3.660}
{"bond": "C-C", "radicals_formed": "methyl radical, [CH3] + C[CH]C1CCCSC1", "bond_dissociation_enthalpy_ev": 3.752}
{"bond": "C-H", "radicals_formed": "CC(C)C1[CH]SCCC1 + hydrogen atom, [H]", "bond_dissociation_enthalpy_ev": 4.027}
{"bond": "C-H", "radicals_formed": "CC(C)C1CC[CH]SC1 + hydrogen atom, [H]", "bond_dissociation_enthalpy_ev": 4.043}
{"bond": "C-H", "radicals_formed": "CC(C)[C]1CCCSC1 + hydrogen atom, [H]", "bond_dissociation_enthalpy_ev": 4.160}
{"bond": "C-H", "radicals_formed": "C[C](C)C1CCCSC1 + hydrogen atom, [H]", "bond_dissociation_enthalpy_ev": 4.162}
{"bond": "C-H", "radicals_formed": "CC(C)C1C[CH]CSC1 + hydrogen atom, [H]", "bond_dissociation_enthalpy_ev": 4.247}
{"bond": "C-H", "radicals_formed": "CC(C)C1[CH]CCSC1 + hydrogen atom, [H]", "bond_dissociation_enthalpy_ev": 4.281}
{"bond": "C-H", "radicals_formed": "[CH2]C(C)C1CCCSC1 + hydrogen atom, [H]", "bond_dissociation_enthalpy_ev": 4.381}

CC(C)C1CCN(CCCc2cnncn2)CSC1:

{"bond": "C-C", "radicals_formed": "[CH2]CN1CCC(C(C)C)CSC1 + [CH2]c1cnncn1", "bond_dissociation_enthalpy_ev": 3.561}
{"bond": "C-N", "radicals_formed": "CC(C)C1CC[N]CSC1 + [CH2]CCc1cnncn1", "bond_dissociation_enthalpy_ev": 3.565}
{"bond": "C-C", "radicals_formed": "isopropyl radical, C[CH]C + [CH]1CCN(CCCc2cnncn2)CSC1", "bond_dissociation_enthalpy_ev": 3.640}
{"bond": "C-C", "radicals_formed": "[CH2]N1CCC(C(C)C)CSC1 + [CH2]Cc1cnncn1", "bond_dissociation_enthalpy_ev": 3.686}
{"bond": "C-H", "radicals_formed": "CC(C)C1CCN(CCCc2cnncn2)[CH]SC1 + hydrogen atom, [H]", "bond_dissociation_enthalpy_ev": 3.782}
{"bond": "C-C", "radicals_formed": "methyl radical, [CH3] + C[CH]C1CCN(CCCc2cnncn2)CSC1", "bond_dissociation_enthalpy_ev": 3.795}
{"bond": "C-H", "radicals_formed": "CC(C)C1C[CH]N(CCCc2cnncn2)CSC1 + hydrogen atom, [H]", "bond_dissociation_enthalpy_ev": 3.895}
{"bond": "C-H", "radicals_formed": "CC(C)C1CCN([CH]CCc2cnncn2)CSC1 + hydrogen atom, [H]", "bond_dissociation_enthalpy_ev": 4.002}
{"bond": "C-H", "radicals_formed": "CC(C)C1CCN(CC[CH]c2cnncn2)CSC1 + hydrogen atom, [H]", "bond_dissociation_enthalpy_ev": 4.004}
{"bond": "C-H", "radicals_formed": "CC(C)C1[CH]SCN(CCCc2cnncn2)CC1 + hydrogen atom, [H]", "bond_dissociation_enthalpy_ev": 4.022}
{"bond": "C-H", "radicals_formed": "CC(C)[C]1CCN(CCCc2cnncn2)CSC1 + hydrogen atom, [H]", "bond_dissociation_enthalpy_ev": 4.160}
{"bond": "C-H", "radicals_formed": "C[C](C)C1CCN(CCCc2cnncn2)CSC1 + hydrogen atom, [H]", "bond_dissociation_enthalpy_ev": 4.175}
{"bond": "C-H", "radicals_formed": "CC(C)C1[CH]CN(CCCc2cnncn2)CSC1 + hydrogen atom, [H]", "bond_dissociation_enthalpy_ev": 4.206}
{"bond": "C-H", "radicals_formed": "CC(C)C1CCN(C[CH]Cc2cnncn2)CSC1 + hydrogen atom, [H]", "bond_dissociation_enthalpy_ev": 4.322}
{"bond": "C-H", "radicals_formed": "[CH2]C(C)C1CCN(CCCc2cnncn2)CSC1 + hydrogen atom, [H]", "bond_dissociation_enthalpy_ev": 4.376}
{"bond": "C-C", "radicals_formed": "[CH2]CCN1CCC(C(C)C)CSC1 + [c]1cnncn1", "bond_dissociation_enthalpy_ev": 4.410}
{"bond": "C-H", "radicals_formed": "CC(C)C1CCN(CCCc2[c]nncn2)CSC1 + hydrogen atom, [H]", "bond_dissociation_enthalpy_ev": 4.684}
{"bond": "C-H", "radicals_formed": "CC(C)C1CCN(CCCc2cnn[c]n2)CSC1 + hydrogen atom, [H]", "bond_dissociation_enthalpy_ev": 4.739}